Bond dissociation enthalpy by substituent (computed, isolated molecules, 298.15 K, machine-learned potential, ±0.6 kcal/mol):

substituent: molecule | product | bond dissociation enthalpy (kcal/mol)
carboxy: CS(=O)(=O)C(NC(=O)c1ccccc1)C(=O)O | CS(=O)(=O)[C](NC(=O)c1ccccc1)C(=O)O + [H] | 89.6
methoxycarbonyl: COC(=O)C(NC(=O)c1ccccc1)S(C)(=O)=O | COC(=O)[C](NC(=O)c1ccccc1)S(C)(=O)=O + [H] | 91.2
hydroxymethyl: CS(=O)(=O)C(CO)NC(=O)c1ccccc1 | CS(=O)(=O)[C](CO)NC(=O)c1ccccc1 + [H] | 92.4
methyl: CC(NC(=O)c1ccccc1)S(C)(=O)=O | C[C](NC(=O)c1ccccc1)S(C)(=O)=O + [H] | 92.9
acetoxy: CC(=O)OC(NC(=O)c1ccccc1)S(C)(=O)=O | CC(=O)O[C](NC(=O)c1ccccc1)S(C)(=O)=O + [H] | 97.2

cyano: N#Cc1ccc[nH]1 | N#CC1=CC=C[N]1 + [H] | 96.6
phenyl: c1ccc(-c2ccc[nH]2)cc1 | C1=C[N]C(c2ccccc2)=C1 + [H] | 88.1
ethyl: CCc1ccc[nH]1 | CCC1=CC=C[N]1 + [H] | 91.6
hydroxymethyl: OCc1ccc[nH]1 | OCC1=CC=C[N]1 + [H] | 91.5
vinyl: C=Cc1ccc[nH]1 | C=CC1=CC=C[N]1 + [H] | 88.9

ethynyl: C#Cc1ccc2c(N(C)C)c[nH]c2c1 | C#Cc1[c]c2[nH]cc(N(C)C)c2cc1 + [H] | 114.7
methylsulfonyl: CN(C)c1c[nH]c2cc(S(C)(=O)=O)ccc12 | CN(C)c1c[nH]c2[c]c(S(C)(=O)=O)ccc12 + [H] | 115.4
nitro: CN(C)c1c[nH]c2cc([N+](=O)[O-])ccc12 | CN(C)c1c[nH]c2[c]c([N+](=O)[O-])ccc12 + [H] | 116.2
hydroxymethyl: CN(C)c1c[nH]c2cc(CO)ccc12 | CN(C)c1c[nH]c2[c]c(CO)ccc12 + [H] | 113.9
aminomethyl: CN(C)c1c[nH]c2cc(CN)ccc12 | CN(C)c1c[nH]c2[c]c(CN)ccc12 + [H] | 113.3